Heats of reaction (computed, isolated molecules, 298.15 K, machine-learned potential, ±0.04 eV)

reaction	type	reaction enthalpy (eV)	ΔG (eV)
COc1ccc2nc(C3CC3)[nH]c2c1 + O[N+](=O)[O-] (nitric acid) -> COc1cc([N+](=O)[O-])c2nc(C3CC3)[nH]c2c1 + O (water)	nitration of the aromatic ring with nitric acid	-1.091	-1.035
COc1ccc2nc(C3CC3)[nH]c2c1 + O[N+](=O)[O-] (nitric acid) -> COc1cc2[nH]c(C3CC3)nc2cc1[N+](=O)[O-] + O (water)	nitration of the aromatic ring with nitric acid	-1.099	-1.045
COc1ccc2nc(C=O)[nH]c2c1 + CN (methylamine) -> CN=Cc1nc2ccc(OC)cc2[nH]1 + O (water)	imine formation with methylamine	-0.277	-0.224
COc1ccc2nc(C=O)[nH]c2c1 + O[N+](=O)[O-] (nitric acid) -> COc1cc2[nH]c(C=O)nc2cc1[N+](=O)[O-] + O (water)	nitration of the aromatic ring with nitric acid	-1.022	-0.970
COc1ccc2nc(CN)[nH]c2c1 + ClCl (chlorine) -> COc1ccc2nc(C(N)Cl)[nH]c2c1 + Cl (hydrogen chloride)	chlorination of a saturated carbon	-1.368	-1.341
COc1ccc2nc(CN)[nH]c2c1 + C (methane) -> CN (methylamine) + COc1ccc2nc(C)[nH]c2c1	exchange of groups with methane	0.242	0.135
COc1ccc2nc(Cc3ccccc3)[nH]c2c1 + C (methane) -> COc1ccc2nc(C)[nH]c2c1 + Cc1ccccc1 (toluene)	exchange of groups with methane	0.139	-0.029
COc1ccc2nc(Cc3ccccc3)[nH]c2c1 + O[N+](=O)[O-] (nitric acid) -> COc1cc2[nH]c(Cc3ccccc3)nc2cc1[N+](=O)[O-] + O (water)	nitration of the aromatic ring with nitric acid	-1.097	-1.034
COc1ccc2nc(Cl)[nH]c2c1 + O[N+](=O)[O-] (nitric acid) -> COc1ccc2nc(Cl)[nH]c2c1[N+](=O)[O-] + O (water)	nitration of the aromatic ring with nitric acid	-1.161	-1.086
COc1ccc2nc(Cl)[nH]c2c1 + ClCl (chlorine) -> ClCOc1ccc2nc(Cl)[nH]c2c1 + Cl (hydrogen chloride)	chlorination of a saturated carbon	-1.313	-1.283
COc1ccc2nc(SC)[nH]c2c1 + ClCl (chlorine) -> COc1ccc2nc(SC)[nH]c2c1Cl + Cl (hydrogen chloride)	chlorination of the aromatic ring	-1.216	-1.196
COc1ccc2nc(SC)[nH]c2c1 + OO (hydrogen peroxide) -> COc1ccc2nc(S(C)=O)[nH]c2c1 + O (water)	oxidation of the sulfur atom with hydrogen peroxide	-2.134	-2.058
COc1ccc2nc[nH]c2c1 + O[N+](=O)[O-] (nitric acid) -> COc1ccc2nc([N+](=O)[O-])[nH]c2c1 + O (water)	nitration of the aromatic ring with nitric acid	-1.156	-1.095
COc1ccc2nc[nH]c2c1 + O[N+](=O)[O-] (nitric acid) -> COc1cc([N+](=O)[O-])c2nc[nH]c2c1 + O (water)	nitration of the aromatic ring with nitric acid	-1.110	-1.057
COc1nc2ccc(-c3ccccc3)cc2[nH]1 + O[N+](=O)[O-] (nitric acid) -> COc1nc2ccc(-c3cccc([N+](=O)[O-])c3)cc2[nH]1 + O (water)	nitration of the aromatic ring with nitric acid	-1.350	-1.278
COc1nc2ccc(-c3ccccc3)cc2[nH]1 + ClCl (chlorine) -> ClCOc1nc2ccc(-c3ccccc3)cc2[nH]1 + Cl (hydrogen chloride)	chlorination of a saturated carbon	-1.228	-1.186
COc1nc2ccc(C(C)(C)C)cc2[nH]1 + ClCl (chlorine) -> COc1nc2c(Cl)cc(C(C)(C)C)cc2[nH]1 + Cl (hydrogen chloride)	chlorination of the aromatic ring	-1.256	-1.234
COc1nc2ccc(C(C)(C)C)cc2[nH]1 + C (methane) -> CC(C)C (isobutane) + COc1nc2ccc(C)cc2[nH]1	exchange of groups with methane	0.137	0.008
COc1nc2ccc(C(C)=O)cc2[nH]1 + O[N+](=O)[O-] (nitric acid) -> COc1nc2cc([N+](=O)[O-])c(C(C)=O)cc2[nH]1 + O (water)	nitration of the aromatic ring with nitric acid	-1.063	-0.999
COc1nc2ccc(C(C)=O)cc2[nH]1 + CO (methanol) -> COc1nc2ccc(C(C)(O)OC)cc2[nH]1	addition of methanol to the carbonyl group	-0.232	0.342
COc1nc2ccc(C(C)C)cc2[nH]1 + ClCl (chlorine) -> COc1nc2cc(Cl)c(C(C)C)cc2[nH]1 + Cl (hydrogen chloride)	chlorination of the aromatic ring	-1.234	-1.211
COc1nc2ccc(C(C)C)cc2[nH]1 + ClCl (chlorine) -> COc1nc2ccc(C(C)(C)Cl)cc2[nH]1 + Cl (hydrogen chloride)	chlorination of a saturated carbon	-1.364	-1.310
COc1nc2ccc(C(N)=O)cc2[nH]1 + O (water) -> COc1nc2ccc(C(=O)O)cc2[nH]1 + N (ammonia)	hydrolysis of the C(=O)-N bond	-0.013	-0.008
COc1nc2ccc(C(N)=O)cc2[nH]1 + ClCl (chlorine) -> COc1nc2ccc(C(N)=O)c(Cl)c2[nH]1 + Cl (hydrogen chloride)	chlorination of the aromatic ring	-1.145	-1.128